Calculated conformers of C[Si](C)(C)CC(=O)/N=C/S (gas phase, atoms numbered as in the SMILES, hydrogens last, ±0.4 kJ/mol):

{"conformer": "1", "shape": "C1-Si2-C5-C6 -65°; Si2-C5-C6-O7 85°; C5-C6-N8-C9 -151°; N8-C9-S10-H23 1°", "delta_e_kj_per_mol": 0.00}
{"conformer": "2", "shape": "C1-Si2-C5-C6 74°; Si2-C5-C6-O7 93°; C5-C6-N8-C9 -151°; N8-C9-S10-H23 1°", "delta_e_kj_per_mol": 0.39}
{"conformer": "3", "shape": "C1-Si2-C5-C6 -180°; Si2-C5-C6-O7 87°; C5-C6-N8-C9 -150°; N8-C9-S10-H23 -179°", "delta_e_kj_per_mol": 2.80}
{"conformer": "4", "shape": "C1-Si2-C5-C6 -57°; Si2-C5-C6-O7 94°; C5-C6-N8-C9 174°; N8-C9-S10-H23 179°", "delta_e_kj_per_mol": 4.91}